Bond dissociation enthalpies (calculated, isolated molecules, 298.15 K, some bonds left out, from a machine-learned potential, ±2 kJ/mol):

**FC(F)(F)c1ccc(C=CCS)cc1**

| bond | radicals formed | bond dissociation enthalpy (kJ/mol) |
| --- | --- | --- |
| C-F | fluorine atom ([F]) + F[C](F)c1ccc(C=CCS)cc1 | 491.6 |
| C-C | F[C](F)F + SCC=Cc1cc[c]cc1 | 463.9 |
| C-C | FC(F)(F)c1cc[c]cc1 + [CH]=CCS | 491.3 |
| C-C | [CH]=Cc1ccc(C(F)(F)F)cc1 + [CH2]S | 398.9 |
| C-S | [CH2]C=Cc1ccc(C(F)(F)F)cc1 + sulfanyl radical ([SH]) | 234.3 |
| C-H | FC(F)(F)c1[c]cc(C=CCS)cc1 + hydrogen atom ([H]) | 477.2 |
| C-H | FC(F)(F)c1c[c]c(C=CCS)cc1 + hydrogen atom ([H]) | 474.9 |
| C-H | FC(F)(F)c1ccc([C]=CCS)cc1 + hydrogen atom ([H]) | 436.0 |
| C-H | FC(F)(F)c1ccc(C=[C]CS)cc1 + hydrogen atom ([H]) | 451.3 |
| C-H | FC(F)(F)c1ccc(C=C[CH]S)cc1 + hydrogen atom ([H]) | 327.8 |
| S-H | FC(F)(F)c1ccc(C=CC[S])cc1 + hydrogen atom ([H]) | 367.1 |

**C=CC1CNC(CC)C1**

| bond | radicals formed | bond dissociation enthalpy (kJ/mol) |
| --- | --- | --- |
| C-C | vinyl radical ([CH]=C) + CCC1C[CH]CN1 | 411.9 |
| C-C | C=CC1C[CH]NC1 + ethyl radical ([CH2]C) | 339.7 |
| C-C | [CH2]C1CC(C=C)CN1 + methyl radical ([CH3]) | 376.0 |
| C-H | [CH]=CC1CNC(CC)C1 + hydrogen atom ([H]) | 465.6 |
| C-H | C=[C]C1CNC(CC)C1 + hydrogen atom ([H]) | 451.7 |
| C-H | C=C[C]1CNC(CC)C1 + hydrogen atom ([H]) | 344.6 |
| C-H | C=CC1[CH]NC(CC)C1 + hydrogen atom ([H]) | 379.8 |
| N-H | C=CC1C[N]C(CC)C1 + hydrogen atom ([H]) | 388.4 |
| C-H | C=CC1CN[C](CC)C1 + hydrogen atom ([H]) | 377.8 |
| C-H | C=CC1CNC([CH]C)C1 + hydrogen atom ([H]) | 415.0 |
| C-H | [CH2]CC1CC(C=C)CN1 + hydrogen atom ([H]) | 424.1 |
| C-H | C=CC1[CH]C(CC)NC1 + hydrogen atom ([H]) | 410.8 |

**CC(=O)NCN(C)C(=O)CC1CC1**

| bond | radicals formed | bond dissociation enthalpy (kJ/mol) |
| --- | --- | --- |
| C-C | methyl radical ([CH3]) + CN(CN[C]=O)C(=O)CC1CC1 | 372.9 |
| C-N | acetyl radical (C[C]=O) + CN(C[NH])C(=O)CC1CC1 | 416.0 |
| C-N | CC([NH])=O + [CH2]N(C)C(=O)CC1CC1 | 391.2 |
| C-N | [CH2]NC(C)=O + C[N]C(=O)CC1CC1 | 366.4 |
| C-N | C[N]CNC(C)=O + O=[C]CC1CC1 | 389.2 |
| C-C | CC(=O)NCN(C)[C]=O + [CH2]C1CC1 | 350.6 |
| C-C | [CH2]C(=O)N(C)CNC(C)=O + [CH]1CC1 | 396.0 |
| C-H | [CH2]C(=O)NCN(C)C(=O)CC1CC1 + hydrogen atom ([H]) | 411.7 |
| N-H | CC(=O)[N]CN(C)C(=O)CC1CC1 + hydrogen atom ([H]) | 461.0 |
| C-H | [CH2]N(CNC(C)=O)C(=O)CC1CC1 + hydrogen atom ([H]) | 389.6 |
| C-H | CC(=O)NCN(C)C(=O)[CH]C1CC1 + hydrogen atom ([H]) | 378.1 |
| C-H | CC(=O)NCN(C)C(=O)C[C]1CC1 + hydrogen atom ([H]) | 443.9 |
| C-H | CC(=O)NCN(C)C(=O)CC1[CH]C1 + hydrogen atom ([H]) | 455.7 |

**OC(O)CF**

| bond | radicals formed | bond dissociation enthalpy (kJ/mol) |
| --- | --- | --- |
| C-O | hydroxyl radical ([OH]) + O[CH]CF | 410.6 |
| C-C | O[CH]O + [CH2]F | 384.8 |
| C-F | [CH2]C(O)O + fluorine atom ([F]) | 470.8 |
| O-H | [O]C(O)CF + hydrogen atom ([H]) | 448.0 |
| C-H | O[C](O)CF + hydrogen atom ([H]) | 398.4 |
| C-H | OC(O)[CH]F + hydrogen atom ([H]) | 424.0 |